**Computed conformers (isolated molecules, atoms numbered as in the SMILES, hydrogens last, ±0.4 kJ/mol)**

OB(O)C/C(O)=C\S

conformer  shape                                                                                        relative energy (kJ/mol)
1          H9-O1-B2-O3 -1°; O1-B2-O3-H10 178°; O1-B2-C4-C5 152°; B2-C4-C5-O6 58°; C4-C5-O6-H13 179°     0.0
2          H9-O1-B2-O3 0°; O1-B2-O3-H10 179°; O1-B2-C4-C5 114°; B2-C4-C5-O6 -99°; C4-C5-O6-H13 176°     4.9
3          H9-O1-B2-O3 179°; O1-B2-O3-H10 -177°; O1-B2-C4-C5 101°; B2-C4-C5-O6 -95°; C4-C5-O6-H13 175°  12.9
4          H9-O1-B2-O3 -1°; O1-B2-O3-H10 -1°; O1-B2-C4-C5 -25°; B2-C4-C5-O6 -74°; C4-C5-O6-H13 177°     21.4

OB(O)C/C(O)=C/c1ccc(C(F)(F)F)cc1

conformer  shape                                                                                                                      relative energy (kJ/mol)
1          H18-O1-B2-O3 -179°; O1-B2-O3-H19 1°; O1-B2-C4-C5 32°; B2-C4-C5-O6 -58°; C4-C5-O6-H22 -174°                                 0.0
2          H18-O1-B2-O3 179°; O1-B2-O3-H19 -2°; O1-B2-C4-C5 131°; B2-C4-C5-O6 55°; C4-C5-O6-H22 -21°; hydrogen bond O6-H···O3 1.95 Å  5.6
3          H18-O1-B2-O3 -178°; O1-B2-O3-H19 -179°; O1-B2-C4-C5 31°; B2-C4-C5-O6 -59°; C4-C5-O6-H22 -174°                              11.4

O/C(=C/Br)Cc1ccc(Cl)cc1

conformer  shape                                                relative energy (kJ/mol)
1          H13-O1-C2-C3 5°; O1-C2-C5-C6 78°; C2-C5-C6-C7 97°    0.0
2          H13-O1-C2-C3 157°; O1-C2-C5-C6 54°; C2-C5-C6-C7 67°  0.8

O/C(=C/Br)Cc1cccs1

conformer  shape                                                  relative energy (kJ/mol)
1          H11-O1-C2-C3 159°; O1-C2-C5-C6 47°; C2-C5-C6-C7 -102°  0.0
2          H11-O1-C2-C3 158°; O1-C2-C5-C6 52°; C2-C5-C6-C7 78°    2.9
3          H11-O1-C2-C3 5°; O1-C2-C5-C6 79°; C2-C5-C6-C7 -100°    3.4

O/C(=C\Br)Cc1cccs1

conformer  shape                                                  relative energy (kJ/mol)
1          H11-O1-C2-C3 0°; O1-C2-C5-C6 177°; C2-C5-C6-C7 92°     0.0
2          H11-O1-C2-C3 2°; O1-C2-C5-C6 68°; C2-C5-C6-C7 -82°     3.4
3          H11-O1-C2-C3 2°; O1-C2-C5-C6 65°; C2-C5-C6-C7 82°      4.4
4          H11-O1-C2-C3 163°; O1-C2-C5-C6 51°; C2-C5-C6-C7 -107°  13.6

O/C(=C\C(F)(F)F)C[SiH3]

conformer  shape                                                   relative energy (kJ/mol)
1          H10-O1-C2-C3 1°; C2-C3-C4-F5 119°; O1-C2-C8-Si9 -69°    0.0
2          H10-O1-C2-C3 178°; C2-C3-C4-F5 -121°; O1-C2-C8-Si9 71°  20.2
3          H10-O1-C2-C3 180°; C2-C3-C4-F5 122°; O1-C2-C8-Si9 180°  24.1